# Computed reaction energies (gas phase, 298.15 K, ±4 kJ/mol)

reaction,type,heat of reaction (kJ/mol),Gibbs energy of reaction (kJ/mol),log10 K
N#CCNS(=O)(=O)c1cccc(C2CC2)c1 + ClCl = N#CCNS(=O)(=O)c1cc(C2CC2)ccc1Cl + Cl,chlorination of the aromatic ring,-116,-112,19.5
N#CCNS(=O)(=O)c1cccc(C2CC2)c1 + ClCl = N#CCNS(=O)(=O)c1cccc(C2(Cl)CC2)c1 + Cl,chlorination of a saturated carbon,-118,-114,20.0
N#CCNS(=O)(=O)c1cccc(C2CC2)c1 + ClCl = N#CCNS(=O)(=O)c1cc(Cl)cc(C2CC2)c1 + Cl,chlorination of the aromatic ring,-117,-114,20.0
N#CCNS(=O)(=O)c1cccc(C2CC2)c1 + ClCl = N#CC(Cl)NS(=O)(=O)c1cccc(C2CC2)c1 + Cl,chlorination of a saturated carbon,-93,-90,15.7
N#CCNS(=O)(=O)c1cccc(Cl)c1 + O = NC(=O)CNS(=O)(=O)c1cccc(Cl)c1,addition of water to the C≡N bond,-93,-46,8.0
N#CCNS(=O)(=O)c1cccc(Cl)c1 + ClCl = N#CCNS(=O)(=O)c1ccc(Cl)c(Cl)c1 + Cl,chlorination of the aromatic ring,-112,-109,19.0
N#CCNS(=O)(=O)c1cccc(Cl)c1 + O[N+](=O)[O-] = N#CCNS(=O)(=O)c1cc(Cl)cc([N+](=O)[O-])c1 + O,nitration of the aromatic ring with nitric acid,-106,-101,17.6
N#CCNS(=O)(=O)c1cccc(Cl)c1 + ClCl = N#CC(Cl)NS(=O)(=O)c1cccc(Cl)c1 + Cl,chlorination of a saturated carbon,-90,-87,15.2
N#CCNS(=O)(=O)c1cccc(N)c1 + C = CC#N + CNS(=O)(=O)c1cccc(N)c1,exchange of groups with methane,-7,-14,2.4
N#CCNS(=O)(=O)c1cccc(N)c1 + O[N+](=O)[O-] = N#CCNS(=O)(=O)c1cccc(N)c1[N+](=O)[O-] + O,nitration of the aromatic ring with nitric acid,-100,-91,16.0
N#CCNS(=O)(=O)c1cccc(N)c1 + ClCl = N#CC(Cl)NS(=O)(=O)c1cccc(N)c1 + Cl,chlorination of a saturated carbon,-97,-93,16.3
N#CCNS(=O)(=O)c1cccc(N)c1 + O = NC(=O)CNS(=O)(=O)c1cccc(N)c1,addition of water to the C≡N bond,-92,-44,7.7
N#CCNS(=O)(=O)c1cccc([N+](=O)[O-])c1 + C = CC#N + CNS(=O)(=O)c1cccc([N+](=O)[O-])c1,exchange of groups with methane,-5,-14,2.5
N#CCNS(=O)(=O)c1cccc([N+](=O)[O-])c1 + O[N+](=O)[O-] = N#CCNS(=O)(=O)c1cccc([N+](=O)[O-])c1[N+](=O)[O-] + O,nitration of the aromatic ring with nitric acid,-72,-62,10.9
N#CCNS(=O)(=O)c1cccc([N+](=O)[O-])c1 + O[N+](=O)[O-] = N#CCNS(=O)(=O)c1cc([N+](=O)[O-])cc([N+](=O)[O-])c1 + O,nitration of the aromatic ring with nitric acid,-101,-95,16.6
N#CCNS(=O)(=O)c1cccc([N+](=O)[O-])c1 + ClCl = N#CC(Cl)NS(=O)(=O)c1cccc([N+](=O)[O-])c1 + Cl,chlorination of a saturated carbon,-99,-96,16.8
N#CCNS(=O)(=O)c1ccccc1 + C = CC#N + CNS(=O)(=O)c1ccccc1,exchange of groups with methane,-7,-14,2.4
N#CCNS(=O)(=O)c1ccccc1 + O = NC(=O)CNS(=O)(=O)c1ccccc1,addition of water to the C≡N bond,-92,-45,7.9
N#CCNS(=O)(=O)c1ccccc1 + ClCl = N#CC(Cl)NS(=O)(=O)c1ccccc1 + Cl,chlorination of a saturated carbon,-90,-87,15.2
N#CCNS(=O)(=O)c1ccccc1 + ClCl = N#CCNS(=O)(=O)c1ccccc1Cl + Cl,chlorination of the aromatic ring,-114,-109,19.2
N#Cc1cccc(S(=O)(=O)NCC(=O)O)c1 + O[N+](=O)[O-] = N#Cc1ccc([N+](=O)[O-])c(S(=O)(=O)NCC(=O)O)c1 + O,nitration of the aromatic ring with nitric acid,-94,-86,15.1
N#Cc1cccc(S(=O)(=O)NCC(=O)O)c1 + O[N+](=O)[O-] = N#Cc1cc([N+](=O)[O-])cc(S(=O)(=O)NCC(=O)O)c1 + O,nitration of the aromatic ring with nitric acid,-102,-97,17.0
N#Cc1cccc(S(=O)(=O)NCC(=O)O)c1 + ClCl = N#Cc1cccc(S(=O)(=O)NC(Cl)C(=O)O)c1 + Cl,chlorination of a saturated carbon,-109,-106,18.5
N#Cc1cccc(S(=O)(=O)NCC(=O)O)c1 + ClCl = N#Cc1cc(S(=O)(=O)NCC(=O)O)ccc1Cl + Cl,chlorination of the aromatic ring,-113,-110,19.2
N#Cc1cccc(S(=O)(=O)NCC(F)(F)F)c1 + ClCl = N#Cc1cc(Cl)cc(S(=O)(=O)NCC(F)(F)F)c1 + Cl,chlorination of the aromatic ring,-114,-111,19.5
N#Cc1cccc(S(=O)(=O)NCC(F)(F)F)c1 + C = C#N + Cc1cccc(S(=O)(=O)NCC(F)(F)F)c1,exchange of groups with methane,27,22,-3.9
N#Cc1cccc(S(=O)(=O)NCC(F)(F)F)c1 + O[N+](=O)[O-] = N#Cc1cc(S(=O)(=O)NCC(F)(F)F)ccc1[N+](=O)[O-] + O,nitration of the aromatic ring with nitric acid,-91,-84,14.7
N#Cc1cccc(S(=O)(=O)NCC(F)(F)F)c1 + ClCl = N#Cc1ccc(Cl)c(S(=O)(=O)NCC(F)(F)F)c1 + Cl,chlorination of the aromatic ring,-111,-107,18.7
N#Cc1cccc(S(=O)(=O)NCC(N)=O)c1 + O = N + N#Cc1cccc(S(=O)(=O)NCC(=O)O)c1,hydrolysis of the C(=O)-N bond,11,12,-2.1
N#Cc1cccc(S(=O)(=O)NCC(N)=O)c1 + ClCl = N#Cc1cccc(S(=O)(=O)NCC(N)=O)c1Cl + Cl,chlorination of the aromatic ring,-97,-93,16.4
N#Cc1cccc(S(=O)(=O)NCC(N)=O)c1 + O[N+](=O)[O-] = N#Cc1cccc(S(=O)(=O)NCC(N)=O)c1[N+](=O)[O-] + O,nitration of the aromatic ring with nitric acid,-76,-66,11.6
N#Cc1cccc(S(=O)(=O)NCC(N)=O)c1 + ClCl = N#Cc1cccc(S(=O)(=O)NC(Cl)C(N)=O)c1 + Cl,chlorination of a saturated carbon,-110,-106,18.6
N#Cc1cccc(S(=O)(=O)NCC=O)c1 + O[N+](=O)[O-] = N#Cc1cccc(S(=O)(=O)NCC=O)c1[N+](=O)[O-] + O,nitration of the aromatic ring with nitric acid,-79,-70,12.3
N#Cc1cccc(S(=O)(=O)NCC=O)c1 + O[N+](=O)[O-] = N#Cc1cc([N+](=O)[O-])cc(S(=O)(=O)NCC=O)c1 + O,nitration of the aromatic ring with nitric acid,-109,-102,17.9
N#Cc1cccc(S(=O)(=O)NCC=O)c1 + O = N#Cc1cccc(S(=O)(=O)NCC(O)O)c1,hydration of the carbonyl group,-40,9,-1.5
N#Cc1cccc(S(=O)(=O)NCC=O)c1 + C = C=O + CCNS(=O)(=O)c1cccc(C#N)c1,exchange of groups with methane,40,33,-5.7
N#Cc1cccc(S(=O)(=O)NCCN)c1 + ClCl = N#Cc1cccc(S(=O)(=O)NC(Cl)CN)c1 + Cl,chlorination of a saturated carbon,-124,-119,20.9
N#Cc1cccc(S(=O)(=O)NCCN)c1 + C = CCNS(=O)(=O)c1cccc(C#N)c1 + CN,exchange of groups with methane,30,19,-3.3
N#Cc1cccc(S(=O)(=O)NCCN)c1 + ClCl = N#Cc1cccc(S(=O)(=O)NCC(N)Cl)c1 + Cl,chlorination of a saturated carbon,-140,-137,23.9
N#Cc1cccc(S(=O)(=O)NCCN)c1 + O[N+](=O)[O-] = N#Cc1ccc([N+](=O)[O-])c(S(=O)(=O)NCCN)c1 + O,nitration of the aromatic ring with nitric acid,-85,-79,13.8
N#Cc1cccc(S(=O)(=O)NCCl)c1 + ClCl = N#Cc1cc(Cl)cc(S(=O)(=O)NCCl)c1 + Cl,chlorination of the aromatic ring,-114,-111,19.5
N#Cc1cccc(S(=O)(=O)NCCl)c1 + O[N+](=O)[O-] = N#Cc1ccc([N+](=O)[O-])c(S(=O)(=O)NCCl)c1 + O,nitration of the aromatic ring with nitric acid,-97,-88,15.4
N#Cc1cccc(S(=O)(=O)NCCl)c1 + O = NC(=O)c1cccc(S(=O)(=O)NCCl)c1,addition of water to the C≡N bond,-81,-33,5.7
N#Cc1cccc(S(=O)(=O)NCCl)c1 + O = N#Cc1cccc(S(=O)(=O)NCO)c1 + Cl,exchange of chlorine for hydroxyl,4,7,-1.3
N#Cc1cccc(S(=O)(=O)NCF)c1 + O[N+](=O)[O-] = N#Cc1cccc(S(=O)(=O)NCF)c1[N+](=O)[O-] + O,nitration of the aromatic ring with nitric acid,-83,-75,13.1
N#Cc1cccc(S(=O)(=O)NCF)c1 + C = C#N + Cc1cccc(S(=O)(=O)NCF)c1,exchange of groups with methane,28,23,-4.0
N#Cc1cccc(S(=O)(=O)NCF)c1 + ClCl = N#Cc1cccc(S(=O)(=O)NCF)c1Cl + Cl,chlorination of the aromatic ring,-104,-100,17.5
N#Cc1cccc(S(=O)(=O)NCF)c1 + ClCl = N#Cc1cc(S(=O)(=O)NCF)ccc1Cl + Cl,chlorination of the aromatic ring,-112,-110,19.2